Calculated molecules in contact (isolated molecules, best geometry found, against the relaxed molecules far apart, from a machine-learned potential, ±0.4 kJ/mol)

pair: binding energy (kJ/mol), closest contact
- C=C[C@@H](Br)CC with CC (ethane): 7.1, H···H 2.54 Å

23
C=C[C@@H](Br)CC and CC, binding energy 7.1 kJ/mol
C 0.81 -0.85 -1.84
C 1.47 -1.27 -0.76
C 0.79 -1.82 0.45
Br 1.26 -3.73 0.60
C 1.19 -1.13 1.75
C 0.75 0.33 1.75
H 1.34 -0.45 -2.69
H -0.27 -0.90 -1.89
H 2.55 -1.23 -0.71
H -0.29 -1.82 0.32
H 2.27 -1.20 1.86
H 0.74 -1.66 2.58
H 1.22 0.89 0.94
H 1.03 0.81 2.70
H -0.33 0.42 1.64
C -1.27 2.18 -1.07
C -2.36 1.22 -0.61
H -1.69 3.16 -1.32
H -0.52 2.33 -0.29
H -0.76 1.80 -1.95
H -1.95 0.24 -0.36
H -3.12 1.08 -1.38
H -2.87 1.60 0.28